# Conformers, computed (gas phase, atoms numbered as in the SMILES, hydrogens last, from a machine-learned potential, ±0.1 kcal/mol)

## CS[C@H](N)CC(C)=O

conformer: shape | ΔE (kcal/mol)
1: C1-S2-C3-N4 61°; S2-C3-N4-H13 54°; S2-C3-C5-C6 -171°; C3-C5-C6-C7 180°; hydrogen bond N4-H···O8 2.27 Å | 0.00
2: C1-S2-C3-N4 -61°; S2-C3-N4-H13 -64°; S2-C3-C5-C6 -174°; C3-C5-C6-C7 -179° | 0.33
3: C1-S2-C3-N4 72°; S2-C3-N4-H13 49°; S2-C3-C5-C6 -49°; C3-C5-C6-C7 -58° | 1.02
4: C1-S2-C3-N4 -164°; S2-C3-N4-H13 47°; S2-C3-C5-C6 56°; C3-C5-C6-C7 -120°; hydrogen bond N4-H···O8 2.15 Å | 1.04
5: C1-S2-C3-N4 -169°; S2-C3-N4-H13 52°; S2-C3-C5-C6 178°; C3-C5-C6-C7 49° | 1.55

## CS[C@H](N)CCC(=O)O

1: C1-S2-C3-N4 63°; S2-C3-N4-H14 177°; S2-C3-C5-C6 -60°; C3-C5-C6-C7 -70°; C5-C6-C7-O8 -6° | 0.00
2: C1-S2-C3-N4 -169°; S2-C3-N4-H14 -59°; S2-C3-C5-C6 59°; C3-C5-C6-C7 -86°; C5-C6-C7-O8 -36° | 0.34
3: C1-S2-C3-N4 -63°; S2-C3-N4-H14 175°; S2-C3-C5-C6 -67°; C3-C5-C6-C7 -70°; C5-C6-C7-O8 -5° | 0.34
4: C1-S2-C3-N4 65°; S2-C3-N4-H14 -65°; S2-C3-C5-C6 -171°; C3-C5-C6-C7 70°; C5-C6-C7-O8 3° | 0.41
5: C1-S2-C3-N4 68°; S2-C3-N4-H14 45°; S2-C3-C5-C6 -58°; C3-C5-C6-C7 176°; C5-C6-C7-O8 -11° | 0.47

## CS[C@H](N)CP(C)C

1: C1-S2-C3-N4 -173°; S2-C3-N4-H13 53°; S2-C3-C5-P6 62°; C3-C5-P6-C7 159° | 0.00
2: C1-S2-C3-N4 62°; S2-C3-N4-H13 -177°; S2-C3-C5-P6 -171°; C3-C5-P6-C7 79° | 0.26
3: C1-S2-C3-N4 -61°; S2-C3-N4-H13 -178°; S2-C3-C5-P6 -174°; C3-C5-P6-C7 -179° | 0.47
4: C1-S2-C3-N4 64°; S2-C3-N4-H13 47°; S2-C3-C5-P6 -60°; C3-C5-P6-C7 98° | 0.77
5: C1-S2-C3-N4 -60°; S2-C3-N4-H13 -68°; S2-C3-C5-P6 -180°; C3-C5-P6-C7 162° | 1.33